Bond strengths (calculated, isolated molecules, 298.15 K, ±0.5 kcal/mol)

**CC(N)(C#N)[N+](=O)[O-]**

bond: radicals formed; bond dissociation enthalpy (kcal/mol)
C-N: C[C](N)C#N + O=[N+][O-]; 41.9
C-C: methyl radical, [CH3] + N#C[C](N)[N+](=O)[O-]; 72.7
C-N: C[C](C#N)[N+](=O)[O-] + amino radical, [NH2]; 80.7
C-C: C[C](N)[N+](=O)[O-] + [C]#N; 94.0
C-H: [CH2]C(N)(C#N)[N+](=O)[O-] + hydrogen atom, [H]; 104.3
N-H: CC([NH])(C#N)[N+](=O)[O-] + hydrogen atom, [H]; 105.8

**CC(N)(C#N)c1ccc(C#N)cc1**

C-C: methyl radical, [CH3] + N#C[C](N)c1ccc(C#N)cc1; 65.9
C-N: C[C](C#N)c1ccc(C#N)cc1 + amino radical, [NH2]; 67.9
C-C: C[C](N)C#N + N#Cc1cc[c]cc1; 85.7
C-C: C[C](N)c1ccc(C#N)cc1 + [C]#N; 97.1
C-H: [CH2]C(N)(C#N)c1ccc(C#N)cc1 + hydrogen atom, [H]; 103.6
N-H: CC([NH])(C#N)c1ccc(C#N)cc1 + hydrogen atom, [H]; 103.8
C-H: CC(N)(C#N)c1[c]cc(C#N)cc1 + hydrogen atom, [H]; 114.1
C-H: CC(N)(C#N)c1c[c]c(C#N)cc1 + hydrogen atom, [H]; 114.5
C-C: CC(N)(C#N)c1cc[c]cc1 + [C]#N; 133.5